Calculated reaction energies (gas phase, 298.15 K, ±2 kJ/mol):

reaction: reaction enthalpy (kJ/mol), ΔG (kJ/mol)
CC(=C=O)[Si](C)(C)C + methane (C) ⇌ ethane (CC) + C[Si](C)(C)C=C=O: 5, 3
CC(=C=O)[Si](C)(C)C + chlorine (ClCl) ⇌ C[Si](C)(C)C(=C=O)CCl + hydrogen chloride (Cl): -119, -115